Geometry, calculated (isolated molecules, Å, at the energy minimum):

COC(=O)n1c(CCO)nc(S(N)(=O)=O)c1NC(=O)CC(C)C, C12H20N4O6S:

Rotational constants (GHz): 0.283, 0.198, 0.132

43
COC(=O)n1c(CCO)nc(S(N)(=O)=O)c1NC(=O)CC(C)C
O -0.434 -2.593 -1.288
N -2.183 -0.141 1.869
S 0.101 0.732 3.086
H 3.068 2.178 0.455
O 0.522 -0.100 -1.976
H -1.181 -3.845 -2.769
H 4.891 1.120 -2.695
C -0.297 -3.249 -2.559
C 4.533 1.751 -1.882
O -2.368 -1.682 -2.005
O -0.348 0.232 4.339
C 2.559 2.416 -0.481
N -1.421 -1.020 -0.021
H 5.127 1.526 -0.994
O -4.963 0.425 2.025
C -0.315 -0.545 0.658
N -0.320 2.306 3.026
H 2.484 1.746 -2.512
O 1.473 0.620 2.677
C -3.936 -1.062 0.380
C 2.810 0.040 -1.283
C 1.340 -0.222 -1.085
H 1.662 -0.409 0.929
H -0.700 2.634 3.901
N 0.989 -0.590 0.197
H -4.086 0.645 2.359
H -3.986 -2.084 -0.000
C -4.875 -0.907 1.570
H 0.580 -3.877 -2.463
H -5.878 -1.198 1.264
H -0.158 -2.500 -3.334
H 3.147 -0.579 -2.115
C 3.054 1.518 -1.609
H -4.253 -0.410 -0.434
H 2.750 3.463 -0.714
H -4.558 -1.576 2.375
H 1.485 2.303 -0.321
C -0.813 -0.011 1.815
C -2.533 -0.730 0.759
H 0.396 2.895 2.630
C -1.465 -1.767 -1.227
H 4.718 2.790 -2.152
H 3.381 -0.243 -0.396

CC(C)[C@H]1CCC(=O)[C@@H](C2CC2)C1, C12H20O:

Rotational constants (GHz): 1.161, 0.522, 0.404

33
CC(C)[C@H]1CCC(=O)[C@@H](C2CC2)C1
C -0.888 -1.853 1.679
H 0.555 -3.456 2.168
H -1.895 1.947 -1.334
C -1.008 2.511 -1.624
C -0.486 -3.180 2.244
H -1.211 0.534 0.340
C 1.293 1.670 0.331
H 0.542 2.349 0.743
C -0.213 0.662 -3.106
C 1.889 0.845 1.476
H -2.321 -3.421 1.005
C 0.155 1.577 -1.943
H -1.666 -1.324 2.213
H 0.598 -0.028 -3.342
H -0.771 3.208 -0.821
H -0.982 -3.522 3.139
C 0.835 -0.068 2.060
O 0.525 -0.039 3.231
H 2.282 1.474 2.271
H -1.268 3.099 -2.505
H 2.702 0.225 1.087
H 0.933 -1.603 0.610
H 2.070 2.289 -0.120
H 1.001 2.194 -2.264
C 0.150 -0.972 1.049
C -1.287 -3.115 0.970
H -0.429 1.246 -4.000
C -0.421 -0.098 -0.079
H -1.102 0.072 -2.879
H -0.778 -3.348 0.045
H -0.892 -0.753 -0.813
C 0.652 0.775 -0.728
H 1.436 0.103 -1.100

Cc1ccc(/C=C/C=C\C=C/P(C)C)cc1, C15H19P:

Rotational constants (GHz): 1.731, 0.112, 0.108

35
Cc1ccc(/C=C/C=C\C=C/P(C)C)cc1
C 2.048 -2.830 -2.547
H -2.754 -0.630 2.020
H -5.167 2.797 2.140
C 4.969 -1.429 -4.541
H 5.762 -0.821 -4.110
H -4.190 3.932 3.094
H -2.464 3.303 4.895
C 3.799 -1.536 -3.605
H -0.814 1.518 0.904
H 1.557 -3.784 -2.399
H 3.497 -3.636 -3.904
H 4.671 -0.962 -5.480
H 5.377 -2.411 -4.771
H -1.637 -2.184 0.628
C -2.224 2.006 2.361
C -2.826 2.284 5.046
P -3.566 1.587 3.513
H 1.893 0.405 -1.572
C 3.320 -0.410 -2.929
C -4.707 2.972 3.111
H -3.578 2.289 5.835
C -1.610 1.136 1.533
H 3.817 0.543 -3.069
H 0.221 0.124 -0.287
H -5.498 3.010 3.861
C 2.230 -0.489 -2.079
C 3.145 -2.747 -3.398
H 0.011 -2.857 -0.912
H -1.997 1.656 5.369
C 1.568 -1.707 -1.871
C -1.289 -1.157 0.620
H -1.888 3.041 2.352
C -1.932 -0.271 1.415
C 0.420 -1.854 -0.981
C -0.164 -0.887 -0.244

NC(=O)N1CCO[C@H](N)C1, C5H11N3O2:

Rotational constants (GHz): 2.491, 0.939, 0.711

21
NC(=O)N1CCO[C@H](N)C1
H -2.355 1.607 -0.668
O 1.313 -1.560 -0.125
H 0.444 0.420 2.445
H -0.649 -1.807 -0.677
H 0.708 -2.512 -2.444
H 1.872 -1.583 1.814
H -0.975 0.459 -1.467
C 0.742 0.204 1.424
C 0.226 -1.220 -0.979
C 1.010 -1.270 1.231
N -0.341 0.605 0.537
H -2.529 2.928 0.369
C -0.102 0.260 -0.855
H 0.135 -1.850 1.548
N -1.909 2.249 -0.037
H 0.737 0.838 -1.262
N 0.542 -1.521 -2.337
O -0.879 2.281 1.984
C -1.032 1.741 0.903
H 1.649 0.776 1.201
H 1.394 -1.044 -2.604

C[C@H]1COC(=O)[C@@H]1Br, C5H7BrO2:

Rotational constants (GHz): 2.066, 1.088, 0.892

15
C[C@H]1COC(=O)[C@@H]1Br
H 0.181 -2.425 -0.269
H -1.271 -1.433 -0.157
H -0.435 -1.940 1.313
C -1.008 1.364 -0.208
H 0.685 -0.598 -1.954
C -0.139 0.796 0.904
C 0.690 0.182 -1.198
O -0.491 0.980 -1.398
O -1.997 2.023 -0.102
C 0.575 -0.359 0.227
H 1.564 0.820 -1.325
H -0.720 0.548 1.784
H 1.555 -0.545 0.662
Br 1.100 2.201 1.437
C -0.290 -1.614 0.284